Geometry (computed, isolated molecules, Å, at the energy minimum)

C=CCC(=O)c1cccc(Cc2ccccc2)c1, C17H16O

Rotational constants (GHz): 0.533, 0.261, 0.195

34
C=CCC(=O)c1cccc(Cc2ccccc2)c1
C -0.5797 -2.9195 1.1631
C -1.5016 -1.7391 -4.6903
H -0.8728 3.2881 0.2663
H 3.7908 2.2384 1.5055
C -0.7293 1.2846 2.1115
H -1.6807 1.6983 1.7715
C -0.6023 -1.9679 0.1392
H -1.4537 -2.1973 -5.6670
H -0.5832 -3.2410 3.2799
O -0.4858 -3.6333 -1.5267
C -0.6055 -2.0246 -3.7486
H 0.1822 -2.7383 -3.9518
C -0.6136 -1.4124 -2.3862
H -0.6680 -0.8344 3.8306
C 1.7231 1.7727 1.8153
H 1.9296 0.9915 2.5363
H 0.9873 4.5288 -0.7802
H -0.6517 0.1341 -0.3224
C -0.6773 -0.1900 1.7894
H -2.3099 -1.0432 -4.5064
C 2.5113 3.4668 0.2933
H 0.2523 -0.7549 -2.2553
C -0.5646 -2.4482 -1.2769
C 0.1495 3.0560 0.5373
C -0.6513 -1.1498 2.7952
C 0.3990 2.0595 1.4766
H -0.5401 -3.9655 0.8964
H -1.4971 -0.7848 -2.2514
C -0.6040 -2.5091 2.4848
H 3.3271 4.0091 -0.1629
H -0.6999 1.4109 3.1952
C 1.1985 3.7576 -0.0529
C -0.6496 -0.6139 0.4598
C 2.7712 2.4708 1.2316

C=CCC(=O)c1cccc(Cl)c1, C10H9ClO

Rotational constants (GHz): 1.463, 0.419, 0.331

21
C=CCC(=O)c1cccc(Cl)c1
C 1.6912 0.4210 -1.3595
H -1.6429 0.4515 -0.6778
C 0.5685 -0.6562 0.5785
H -0.7616 -1.7927 4.7047
H -1.1988 0.0693 1.5444
C -0.4993 -1.6401 2.6226
H -1.3936 -1.4450 0.6881
C -0.7059 0.6406 -1.1795
H 0.0475 -2.5709 2.5476
H 2.6143 0.0352 -0.9529
C -0.7058 1.3869 -2.3501
C 0.5016 0.1533 -0.6805
O 1.6258 -1.1125 0.9583
C -0.7177 -0.8911 1.3485
H 2.5942 1.3804 -3.0498
C 0.4715 1.6587 -3.0322
C -0.9329 -1.2169 3.8074
Cl -2.2060 1.9953 -2.9639
H 0.4433 2.2443 -3.9389
H -1.4661 -0.2808 3.9113
C 1.6729 1.1697 -2.5265

C=CCC(=O)c1cccc(SC)c1, C11H12OS

Rotational constants (GHz): 1.529, 0.333, 0.278

25
C=CCC(=O)c1cccc(SC)c1
C -0.0326 -4.7298 0.0378
H 0.0086 -4.7785 -1.0427
C -0.4042 -3.6181 0.6680
C -0.7283 2.6604 -1.3691
C -0.3195 0.1690 -0.2067
C -1.4451 1.5626 -1.8124
C -0.0574 -1.1434 0.4620
O 0.7281 -1.2225 1.3839
C -1.2457 0.3102 -1.2357
H 1.1107 1.1191 1.0432
C 0.4047 1.2771 0.2426
H -2.1644 1.6812 -2.6102
S 1.0602 3.9833 0.1478
H 0.2436 -5.6184 0.5858
H -0.6613 -2.4620 -1.1131
C 2.1095 3.3967 1.4809
H -0.4198 -3.5900 1.7494
H 2.6548 4.2705 1.8287
H 1.5177 2.9959 2.3003
H -0.8862 3.6310 -1.8205
H -1.8126 -0.5376 -1.5904
C 0.2069 2.5253 -0.3331
C -0.8093 -2.3644 -0.0360
H -1.8766 -2.1692 0.1122
H 2.8181 2.6518 1.1273

C=CCC(=O)c1cccc([N+](=O)[O-])c1, C10H9NO3

Rotational constants (GHz): 1.004, 0.510, 0.353

23
C=CCC(=O)c1cccc([N+](=O)[O-])c1
H 1.8817 2.4152 0.6043
H 1.1015 3.5948 -1.4438
C 0.1178 -3.1430 0.6702
H 0.5579 -3.9804 0.1494
N -2.0689 0.3686 -2.2670
C -0.5644 0.2819 -0.3322
C 0.6371 2.6695 -1.1366
C 0.8672 -2.3031 1.3812
C 0.4771 0.8217 0.4169
O -2.4008 0.9545 -3.2860
H 0.5862 -1.2097 3.1959
H -0.7594 2.6161 -2.7912
H -1.0489 -0.6423 -0.0651
C 0.9900 0.1583 1.6584
H -0.9551 -3.0205 0.5940
C 0.3318 -1.1212 2.1404
C -0.3991 2.1355 -1.8955
H -0.7524 -1.0700 2.0435
C -0.9766 0.9494 -1.4737
C 1.0746 2.0166 0.0070
O 1.9406 0.6258 2.2498
H 1.9392 -2.4527 1.4381
O -2.5770 -0.6651 -1.8579

C=Cc1cccc(C(=O)CC#N)c1, C11H9NO

Rotational constants (GHz): 1.034, 0.690, 0.439

22
C=Cc1cccc(C(=O)CC#N)c1
C -0.3344 -0.9014 -0.7307
H 2.7326 -1.7136 -1.9173
C -2.8443 -0.5881 -0.1125
N -2.9164 2.0145 -0.3697
C 1.3935 0.3082 0.4685
C 2.3496 -0.3331 -0.3200
C -1.7589 -1.2464 -0.9748
O -2.0944 -2.0513 -1.8138
C 0.0470 -0.0027 0.2612
C 0.6372 -1.5183 -1.5257
H 2.8510 1.2272 1.7901
H 0.0143 2.3900 1.6732
H 3.3971 -0.1113 -0.1617
C 1.9756 -1.2357 -1.3123
H 1.4291 2.9420 2.7195
C -2.8919 0.8641 -0.2575
C 1.0405 2.2519 1.9860
H -3.7960 -1.0149 -0.4183
H -0.6938 0.4685 0.8909
H 0.3208 -2.2137 -2.2889
C 1.8157 1.2911 1.4757
H -2.6738 -0.8270 0.9381

C=Cc1cccc(C(=O)CC=O)c1, C11H10O2

Rotational constants (GHz): 1.018, 0.684, 0.424

23
C=Cc1cccc(C(=O)CC=O)c1
O -0.4448 -0.1648 -3.1914
H 0.3605 3.3814 1.4796
C 0.3313 1.2700 0.9910
C 0.0610 -1.0817 0.4626
H 0.2812 -2.0379 -3.2080
H -0.6322 0.5317 -0.7744
C -0.1307 0.2587 0.1428
C 0.1768 2.6933 0.6624
O -0.0700 -3.3259 -0.2670
H -2.0071 -1.0451 -1.3875
C -0.1429 3.1869 -0.5375
H 1.6310 -0.7024 3.4398
C -1.2679 -1.8012 -1.6386
H 1.3006 1.6732 2.8572
C 0.9540 0.9003 2.1834
C -0.4091 -1.2960 -2.7739
C -0.3954 -2.1704 -0.4438
C 1.1425 -0.4401 2.5124
H -1.7542 -2.7225 -1.9558
H 0.8490 -2.4801 1.8788
C 0.7087 -1.4335 1.6518
H -0.3089 2.5538 -1.3987
H -0.2334 4.2525 -0.6853